**Calculated effects of one substituent (gas phase, 298.15 K, machine-learned potential, ±2 kJ/mol)**

Bond dissociation enthalpy

{"substituent": "vinyl", "molecule": "C=CCBC(=C)C", "product": "C=C[CH]BC(=C)C + [H]", "bond_dissociation_enthalpy_kj_per_mol": 327.8}
{"substituent": "4-methoxyphenyl", "molecule": "C=C(C)BCc1ccc(OC)cc1", "product": "C=C(C)B[CH]c1ccc(OC)cc1 + [H]", "bond_dissociation_enthalpy_kj_per_mol": 330.1}
{"substituent": "ethynyl", "molecule": "C#CCBC(=C)C", "product": "C#C[CH]BC(=C)C + [H]", "bond_dissociation_enthalpy_kj_per_mol": 342.6}
{"substituent": "trifluoromethoxy", "molecule": "C=C(C)BCOC(F)(F)F", "product": "C=C(C)B[CH]OC(F)(F)F + [H]", "bond_dissociation_enthalpy_kj_per_mol": 358.2}
{"substituent": "cyanomethyl", "molecule": "C=C(C)BCCC#N", "product": "C=C(C)B[CH]CC#N + [H]", "bond_dissociation_enthalpy_kj_per_mol": 384.3}
{"substituent": "methylsulfonyl", "molecule": "C=C(C)BCS(C)(=O)=O", "product": "C=C(C)B[CH]S(C)(=O)=O + [H]", "bond_dissociation_enthalpy_kj_per_mol": 395.4}
{"substituent": "difluoromethyl", "molecule": "C=C(C)BCC(F)F", "product": "C=C(C)B[CH]C(F)F + [H]", "bond_dissociation_enthalpy_kj_per_mol": 398.5}

{"substituent": "cyano", "molecule": "N#CCC(=N)OCC=O", "product": "N#CC[C]=N + [O]CC=O", "bond_dissociation_enthalpy_kj_per_mol": 412.3}
{"substituent": "H", "molecule": "CC(=N)OCC=O", "product": "C[C]=N + [O]CC=O", "bond_dissociation_enthalpy_kj_per_mol": 412.6}
{"substituent": "trimethylsilyl", "molecule": "C[Si](C)(C)CC(=N)OCC=O", "product": "C[Si](C)(C)C[C]=N + [O]CC=O", "bond_dissociation_enthalpy_kj_per_mol": 413.0}
{"substituent": "oxiranyl", "molecule": "N=C(CC1CO1)OCC=O", "product": "N=[C]CC1CO1 + [O]CC=O", "bond_dissociation_enthalpy_kj_per_mol": 414.0}
{"substituent": "nitro", "molecule": "N=C(C[N+](=O)[O-])OCC=O", "product": "N=[C]C[N+](=O)[O-] + [O]CC=O", "bond_dissociation_enthalpy_kj_per_mol": 414.6}
{"substituent": "2-thienyl", "molecule": "N=C(Cc1cccs1)OCC=O", "product": "N=[C]Cc1cccs1 + [O]CC=O", "bond_dissociation_enthalpy_kj_per_mol": 421.9}

Proton affinity

{"substituent": "trifluoromethyl", "molecule": "CS(=O)(=O)c1nc(C(F)(F)F)c[nH]1", "product": "CS(=O)(=O)c1[nH]cc(C(F)(F)F)[nH+]1", "proton_affinity_kj_per_mol": 859.6}
{"substituent": "methoxycarbonyl", "molecule": "COC(=O)c1c[nH]c(S(C)(=O)=O)n1", "product": "COC(=O)c1c[nH]c(S(C)(=O)=O)[nH+]1", "proton_affinity_kj_per_mol": 904.7}
{"substituent": "H", "molecule": "CS(=O)(=O)c1ncc[nH]1", "product": "CS(=O)(=O)c1[nH]cc[nH+]1", "proton_affinity_kj_per_mol": 909.4}
{"substituent": "acetamido", "molecule": "CC(=O)Nc1c[nH]c(S(C)(=O)=O)n1", "product": "CC(=O)Nc1c[nH]c(S(C)(=O)=O)[nH+]1", "proton_affinity_kj_per_mol": 918.3}
{"substituent": "methyl", "molecule": "Cc1c[nH]c(S(C)(=O)=O)n1", "product": "Cc1c[nH]c(S(C)(=O)=O)[nH+]1", "proton_affinity_kj_per_mol": 918.6}
{"substituent": "hydroxymethyl", "molecule": "CS(=O)(=O)c1nc(CO)c[nH]1", "product": "CS(=O)(=O)c1[nH]cc(CO)[nH+]1", "proton_affinity_kj_per_mol": 921.4}
{"substituent": "isopropyl", "molecule": "CC(C)c1c[nH]c(S(C)(=O)=O)n1", "product": "CC(C)c1c[nH]c(S(C)(=O)=O)[nH+]1", "proton_affinity_kj_per_mol": 925.3}
{"substituent": "dimethylamino", "molecule": "CN(C)c1c[nH]c(S(C)(=O)=O)n1", "product": "CN(C)c1c[nH]c(S(C)(=O)=O)[nH+]1", "proton_affinity_kj_per_mol": 928.7}